Bonds broken and formed (calculated, gas phase, 298.15 K, bond dissociation enthalpies in kJ/mol, from a machine-learned potential, ±2 kJ/mol)

C#CC(C)CC(C)=O + ClCl -> Cl + C#CC(C)C(Cl)C(C)=O: ΔH -112 kJ/mol
  broken: H-C in C#CC(C)CC(C)=O 390, Cl-Cl in ClCl 242
  formed: H-Cl in Cl 431, C-Cl in C#CC(C)C(Cl)C(C)=O 313

C#CC(C)CC(N)=O + OO -> NC(=O)CO + C#CC(C)O: ΔH -208 kJ/mol
  broken: C-C in C#CC(C)CC(N)=O 313, O-O in OO 210
  formed: C-O in NC(=O)CO 386, C-O in C#CC(C)O 345

C#CC(C)CC=C + CCl -> C=CC + C#CC(C)CCl: ΔH -7 kJ/mol
  broken: C-C in C#CC(C)CC=C 425, C-Cl in CCl 350
  formed: C-C in C=CC 423, C-Cl in C#CC(C)CCl 359